Isomers (calculated, gas phase, 298.15 K)

**C7H5N5O2 (±1 kJ/mol)**

| isomer | ΔH relative to the lowest isomer listed (kJ/mol) |
| --- | --- |
| N#Cc1noc(/C(CN)=N\O)c1C#N | 3.0 |
| N#Cc1noc(/C(CN)=N/O)c1C#N | 0.0 |

**C12H15NO4 (±1.1 kJ/mol)**

| isomer | ΔH relative to the lowest isomer listed (kJ/mol) |
| --- | --- |
| C=CO[C@H]1CCc2ncoc2[C@H](C(=O)OC)C1 | 0.7 |
| C=CO[C@H]1CCc2ncoc2[C@@H](C(=O)OC)C1 | 0.0 |

**C7H14N2O2 (±2 kJ/mol)**

| isomer | ΔH relative to the lowest isomer listed (kJ/mol) |
| --- | --- |
| CN(C)N1CC[C@H](O)CC1=O | 95.8 |
| O=C(O)[C@H]1CCCNCNC1 | 14.8 |
| CC(=O)CCN(C)C(=O)CN | 0.0 |